Conformers, computed (isolated molecules, atoms numbered as in the SMILES, hydrogens last, from a machine-learned potential, ±0.4 kJ/mol)

CS/C=C/C=C/C=C/C(F)F:

conformer: shape | energy above the lowest (kJ/mol)
1: C1-S2-C3-C4 -180°; C3-C4-C5-C6 -180°; C5-C6-C7-C8 180°; C7-C8-C9-F10 122° | 0.0
2: C1-S2-C3-C4 159°; C3-C4-C5-C6 -179°; C5-C6-C7-C8 -180°; C7-C8-C9-F10 -125° | 2.5
3: C1-S2-C3-C4 170°; C3-C4-C5-C6 179°; C5-C6-C7-C8 -24°; C7-C8-C9-F10 125° | 12.2
4: C1-S2-C3-C4 -150°; C3-C4-C5-C6 27°; C5-C6-C7-C8 -180°; C7-C8-C9-F10 -125° | 14.6

CS/C=C/C=C/C=C\C(F)F:

1: C1-S2-C3-C4 -159°; C3-C4-C5-C6 -180°; C5-C6-C7-C8 -180°; C7-C8-C9-F10 123° | 0.0
2: C1-S2-C3-C4 178°; C3-C4-C5-C6 180°; C5-C6-C7-C8 -180°; C7-C8-C9-F10 121° | 0.2
3: C1-S2-C3-C4 -162°; C3-C4-C5-C6 180°; C5-C6-C7-C8 38°; C7-C8-C9-F10 145° | 7.6
4: C1-S2-C3-C4 -172°; C3-C4-C5-C6 -180°; C5-C6-C7-C8 38°; C7-C8-C9-F10 146° | 7.7

CS/C=C/C=C\C=C\C(F)F:

1: C1-S2-C3-C4 180°; C3-C4-C5-C6 180°; C5-C6-C7-C8 180°; C7-C8-C9-F10 122° | 0.0
2: C1-S2-C3-C4 -157°; C3-C4-C5-C6 179°; C5-C6-C7-C8 180°; C7-C8-C9-F10 125° | 2.4
3: C1-S2-C3-C4 -166°; C3-C4-C5-C6 179°; C5-C6-C7-C8 -180°; C7-C8-C9-F10 -126° | 2.6
4: C1-S2-C3-C4 -153°; C3-C4-C5-C6 39°; C5-C6-C7-C8 -171°; C7-C8-C9-F10 125° | 11.2
5: C1-S2-C3-C4 -179°; C3-C4-C5-C6 177°; C5-C6-C7-C8 -39°; C7-C8-C9-F10 123° | 12.8

OCC(O)(O)Cc1ccccc1:

1: H13-O1-C2-C3 -62°; O1-C2-C3-O4 -55°; C2-C3-O4-H16 42°; C2-C3-O5-H17 -177°; C2-C3-C6-C7 -172°; hydrogen bond O4-H···O1 2.24 Å | 0.0
2: H13-O1-C2-C3 61°; O1-C2-C3-O4 -64°; C2-C3-O4-H16 162°; C2-C3-O5-H17 -36°; C2-C3-C6-C7 -53°; hydrogen bond O5-H···O1 2.20 Å | 3.6

COc1cnoc1/C(=C\N)OC(=O)CSC:

1: C1-O2-C3-C4 97°; O6-C7-C8-C9 -7°; C8-C9-N10-H22 18°; C7-C8-O11-C12 -76°; C8-O11-C12-O13 3° | 0.0
2: C1-O2-C3-C4 -111°; O6-C7-C8-C9 -150°; C8-C9-N10-H22 151°; C7-C8-O11-C12 71°; C8-O11-C12-O13 1° | 1.8
3: C1-O2-C3-C4 95°; O6-C7-C8-C9 -3°; C8-C9-N10-H22 158°; C7-C8-O11-C12 -74°; C8-O11-C12-O13 -8° | 3.9
4: C1-O2-C3-C4 -111°; O6-C7-C8-C9 -150°; C8-C9-N10-H22 152°; C7-C8-O11-C12 73°; C8-O11-C12-O13 2° | 5.1
5: C1-O2-C3-C4 -1°; O6-C7-C8-C9 -152°; C8-C9-N10-H22 -162°; C7-C8-O11-C12 68°; C8-O11-C12-O13 1° | 5.2

CC(=O)[C@@H]1C=C[C@H](C(=O)O)C=C1:

1: C1-C2-C4-C5 -118°; C6-C7-C8-O9 118°; C7-C8-O10-H20 0°; hydrogen bond O10-H···O3 1.83 Å | 0.0
2: C1-C2-C4-C5 72°; C6-C7-C8-O9 -107°; C7-C8-O10-H20 -177° | 2.4
3: C1-C2-C4-C5 -166°; C6-C7-C8-O9 -127°; C7-C8-O10-H20 180° | 10.1
4: C1-C2-C4-C5 -70°; C6-C7-C8-O9 -132°; C7-C8-O10-H20 179° | 11.8
5: C1-C2-C4-C5 51°; C6-C7-C8-O9 151°; C7-C8-O10-H20 4° | 18.0